Tautomeric equilibria, calculated (gas phase, 298.15 K, ±1.5 kJ/mol)

| tautomer A | tautomer B | ΔH (A to B) (kJ/mol) | ΔG (A to B) (kJ/mol) |
| --- | --- | --- | --- |
| CC(=O)c1nnns1 | C=C(O)c1nnns1 | 34 | 38 |
| COC(=O)CNCS | COC(O)=CNCS | 98 | 98 |
| CSc1cc(O)ccn1 | CSc1cc(=O)cc[nH]1 | 29 | 27 |
| CSc1cc(O)ccn1 | CSC1=NC=CC(=O)C1 | 61 | 58 |
| O=[N+]([O-])CC#CCF | [O-][N+](O)=CC#CCF | 29 | 29 |
| O=COCCC(=O)O | O=COCC=C(O)O | 74 | 80 |
| COC=CC(C)=O | C=C(O)C=COC | 51 | 52 |
| CC(=O)c1nnnn1C | C=C(O)c1nnnn1C | 44 | 49 |
| O=Cc1ccc(S)cn1 | O=CC1C=CC(=S)C=N1 | 119 | 119 |
| O=Cc1ccc(S)cn1 | OC=C1C=CC(=S)C=N1 | 62 | 66 |
| O=Cc1ccc(S)cn1 | O=CC1=NCC(=S)C=C1 | 107 | 107 |
| C=CC=CC(=O)S | C=CC=CC(O)=S | 10 | 12 |
| NCC(O)C(=O)OCS | NCC(O)=C(O)OCS | 100 | 100 |
| NCC(O)C(=O)OCS | NC=C(O)C(O)OCS | 90 | 88 |
| NCC(O)C(=O)OCS | N=CC(O)C(O)OCS | 84 | 84 |
| NCC(O)C(=O)OCS | NCC(=O)C(O)OCS | 59 | 56 |
| O=C(CS)NCS | OC(CS)=NCS | 61 | 62 |
| O=C(CS)NCS | OC(C=S)NCS | 124 | 126 |
| O=C(CS)NCS | OC(=CS)NCS | 80 | 82 |
| O=[N+]([O-])CC=NCCl | [O-][N+](O)=CC=NCCl | 14 | 19 |
| O=[N+]([O-])CC=NCCl | O=[N+]([O-])C=CNCCl | -34 | -30 |
| O=[N+]([O-])CC=NCCl | [O-][N+](O)=C=CNCCl | 155 | 153 |